Distorted molecules: calculated forces (eV/Å, ±0.009) and positions (Å); atoms in the order of the SMILES, hydrogens last

**N#CCCOC(=O)/C=C/Oc1ccccc1**

Energy above the relaxed shape: 0.577 eV

Forces:
N1 -0.932 0.876 -2.544
C2 0.882 -0.946 3.209
C3 -0.019 -2.843 -1.869
C4 0.110 0.365 3.447
O5 0.428 -0.065 -1.496
C6 0.271 0.486 -0.413
O7 -0.423 0.114 0.916
C8 -0.409 0.745 0.061
C9 0.149 0.548 0.492
O10 0.214 -1.782 0.821
C11 -0.927 0.275 -2.281
C12 1.366 0.805 2.529
C13 -1.280 -1.524 -1.292
C14 0.367 0.362 0.674
C15 -1.882 -1.524 -2.211
C16 1.547 1.274 1.699
H17 -0.489 0.737 0.850
H18 0.212 1.843 -0.152
H19 0.507 -0.451 -1.047
H20 -0.439 -0.021 -1.215
H21 0.168 -0.504 -0.351
H22 -0.086 0.368 -0.033
H23 -1.025 -1.234 -0.797
H24 0.477 0.855 -0.121
H25 0.006 -0.127 0.015
H26 1.432 1.689 1.137
H27 -0.225 -0.319 -0.028

Positions:
N1 1.487 2.499 0.269
C2 1.078 2.897 -0.768
C3 0.519 3.381 -2.006
C4 -0.969 2.999 -2.195
O5 -1.180 1.637 -1.764
C6 -0.743 0.702 -2.694
O7 -0.439 0.992 -3.839
C8 -0.595 -0.630 -2.141
C9 -0.597 -0.790 -0.820
O10 -0.396 -1.964 -0.267
C11 -0.034 -2.066 1.098
C12 -0.490 -3.168 1.762
C13 -0.118 -3.280 3.130
C14 0.665 -2.326 3.733
C15 1.113 -1.231 3.014
C16 0.733 -1.101 1.655
H17 1.078 2.843 -2.836
H18 0.673 4.402 -2.120
H19 -1.577 3.573 -1.437
H20 -1.277 3.199 -3.179
H21 -0.417 -1.419 -2.827
H22 -0.736 0.021 -0.128
H23 -1.079 -3.873 1.288
H24 -0.506 -4.178 3.652
H25 0.921 -2.402 4.780
H26 1.668 -0.485 3.431
H27 1.105 -0.232 1.111

Bond to hydrogen, length, relaxed length, force on H away from its neighbour:
C3–H17 1.136 1.089 -1.211
C3–H18 1.039 1.089 1.859
C4–H19 1.129 1.086 -1.206
C4–H20 1.050 1.086 1.263
C8–H21 1.061 1.079 0.630
C9–H22 1.075 1.082 0.267
C12–H23 1.034 1.081 1.791
C13–H24 1.109 1.081 -0.916
C14–H25 1.081 1.080 0.025
C15–H26 1.019 1.080 2.482
C16–H27 1.091 1.081 -0.317

**C/C=C/[C@@H](O)SC**

Energy above the relaxed shape: 0.433 eV

Forces:
C1 -0.160 2.154 2.180
C2 -1.037 0.606 2.372
C3 3.432 0.620 -0.965
C4 -1.934 -2.141 1.045
O5 -2.059 0.831 1.111
S6 0.400 -0.096 -0.744
C7 -0.755 0.481 1.794
H8 0.551 -1.069 -0.187
H9 0.227 0.096 -0.523
H10 -1.073 -1.053 -1.430
H11 0.032 -0.040 -0.275
H12 -0.723 -0.723 -0.992
H13 0.272 0.858 -1.765
H14 2.328 -0.143 -0.402
H15 0.729 0.063 -0.190
H16 0.084 -0.044 -0.400
H17 -0.313 -0.403 -0.629

Positions:
C1 -2.401 0.731 0.671
C2 -0.959 0.854 0.342
C3 -0.458 0.361 -0.741
C4 1.050 0.495 -1.061
O5 1.727 1.234 -0.127
S6 1.745 -1.192 -1.240
C7 1.391 -1.896 0.341
H8 -2.868 1.758 0.809
H9 -2.588 0.220 1.635
H10 -2.922 0.260 -0.089
H11 -0.329 1.334 1.088
H12 -1.038 -0.098 -1.479
H13 1.148 0.853 -2.034
H14 2.624 1.154 -0.317
H15 0.298 -2.023 0.506
H16 1.875 -2.858 0.480
H17 1.778 -1.238 1.156

Bond to hydrogen, length, relaxed length, force on H away from its neighbour:
C1–H8 1.137 1.091 -1.215
C1–H9 1.107 1.091 -0.538
C1–H10 1.035 1.089 2.070
C2–H11 1.088 1.084 -0.188
C3–H12 1.045 1.084 1.420
C4–H13 1.041 1.095 1.970
O5–H14 0.920 0.960 2.364
C7–H15 1.113 1.085 -0.751
C7–H16 1.086 1.088 0.025
C7–H17 1.117 1.087 -0.805

**O=[N+]([O-])N1C=CNC=C1**

Energy above the relaxed shape: 1.541 eV

Forces:
O1 0.012 0.013 0.069
N2 0.001 -0.391 -0.664
O3 0.051 -0.239 0.133
N4 0.052 2.534 2.678
C5 -3.327 0.076 -13.608
C6 2.203 -3.654 6.029
N7 0.456 -0.293 1.508
C8 0.106 -0.332 -0.024
C9 -0.149 0.897 0.291
H10 0.699 1.143 3.631
H11 -0.099 0.152 -0.275
H12 0.005 0.081 0.151
H13 -0.004 0.005 -0.022
H14 -0.005 0.009 0.102

Positions:
O1 -0.554 0.932 -2.791
N2 -0.505 1.405 -1.658
O3 -0.732 2.573 -1.347
N4 -0.158 0.564 -0.660
C5 0.061 -0.747 -0.718
C6 0.424 -1.607 0.076
N7 0.702 -1.117 1.357
C8 0.224 0.166 1.641
C9 -0.180 1.003 0.682
H10 -0.169 -1.139 -1.923
H11 0.576 -2.660 -0.086
H12 0.649 -1.783 2.105
H13 0.218 0.469 2.674
H14 -0.522 2.006 0.850

Bond to hydrogen, length, relaxed length, force on H away from its neighbour:
C5–H10 1.288 1.073 -3.870
C6–H11 1.076 1.076 -0.121
N7–H12 1.003 1.003 0.059
C8–H13 1.077 1.077 -0.020
C9–H14 1.073 1.073 0.026